**Computed bond dissociation enthalpies (isolated molecules, 298.15 K, ±0.5 kcal/mol)**

COc1cccc(S(C)(=O)=O)n1:

bond: radicals formed, bond dissociation enthalpy (kcal/mol)
C-S: COc1cccc([S](=O)=O)n1 + [CH3] (methyl radical), 72.6
C-O: [CH3] (methyl radical) + CS(=O)(=O)c1cccc([O])n1, 74.9
C-S: COc1ccc[c]n1 + C[S](=O)=O, 77.5
C-H: [CH2]Oc1cccc(S(C)(=O)=O)n1 + [H] (hydrogen atom), 99.0
C-H: [CH2]S(=O)(=O)c1cccc(OC)n1 + [H] (hydrogen atom), 104.7
C-O: C[O] (methoxy radical) + CS(=O)(=O)c1ccc[c]n1, 106.1
C-H: COc1c[c]cc(S(C)(=O)=O)n1 + [H] (hydrogen atom), 112.8
C-H: COc1[c]ccc(S(C)(=O)=O)n1 + [H] (hydrogen atom), 115.3
C-H: COc1cc[c]c(S(C)(=O)=O)n1 + [H] (hydrogen atom), 117.1

CS(=O)(=O)c1cccc(-c2ccccc2)n1:

C-S: [CH3] (methyl radical) + O=[S](=O)c1cccc(-c2ccccc2)n1, 72.9
C-S: C[S](=O)=O + [c]1cccc(-c2ccccc2)n1, 76.7
C-H: [CH2]S(=O)(=O)c1cccc(-c2ccccc2)n1 + [H] (hydrogen atom), 104.7
C-H: CS(=O)(=O)c1cccc(-c2[c]cccc2)n1 + [H] (hydrogen atom), 111.7
C-H: CS(=O)(=O)c1c[c]cc(-c2ccccc2)n1 + [H] (hydrogen atom), 112.5
C-H: CS(=O)(=O)c1cc[c]c(-c2ccccc2)n1 + [H] (hydrogen atom), 112.5
C-H: CS(=O)(=O)c1cccc(-c2c[c]ccc2)n1 + [H] (hydrogen atom), 112.8
C-H: CS(=O)(=O)c1cccc(-c2cc[c]cc2)n1 + [H] (hydrogen atom), 113.0
C-C: CS(=O)(=O)c1ccc[c]n1 + [c]1ccccc1 (phenyl radical), 116.1
C-H: CS(=O)(=O)c1[c]ccc(-c2ccccc2)n1 + [H] (hydrogen atom), 116.3

CS(=O)(=O)c1cccc(C#N)n1:

C-S: [CH3] (methyl radical) + N#Cc1cccc([S](=O)=O)n1, 74.0
C-S: C[S](=O)=O + N#Cc1ccc[c]n1, 75.7
C-H: [CH2]S(=O)(=O)c1cccc(C#N)n1 + [H] (hydrogen atom), 104.9
C-H: CS(=O)(=O)c1c[c]cc(C#N)n1 + [H] (hydrogen atom), 113.4
C-H: CS(=O)(=O)c1cc[c]c(C#N)n1 + [H] (hydrogen atom), 115.3
C-H: CS(=O)(=O)c1[c]ccc(C#N)n1 + [H] (hydrogen atom), 116.5
C-C: CS(=O)(=O)c1ccc[c]n1 + [C]#N, 125.5